Computed positions (Å) and forces (eV/Å, ±0.009), a distorted molecule. Atoms in the order of the SMILES, hydrogens last

OB(O)[C@H]1CC[C@H]1C(F)(F)F:

Energy above the relaxed shape: 3.676 eV

atom,x (Å),y (Å),z (Å),Fx (eV/Å),Fy (eV/Å),Fz (eV/Å)
O1,1.292,-1.812,1.427,2.414,1.714,0.404
B2,0.206,-1.806,0.627,0.254,2.995,-3.072
O3,-0.785,-2.714,0.582,1.474,-2.966,4.000
C4,-0.001,-0.656,-0.600,2.338,-2.855,1.001
C5,-1.433,-0.073,-0.734,8.519,0.423,-8.350
C6,-0.649,1.214,-1.033,-6.861,5.146,-3.402
C7,0.587,0.847,-0.452,3.451,-1.888,-4.200
C8,0.971,1.439,0.803,-4.866,1.409,1.494
F9,0.965,2.800,0.776,1.113,-1.141,-0.110
F10,-0.094,1.196,1.754,1.801,-0.117,-1.031
F11,2.042,0.928,1.262,2.342,0.004,1.389
H12,1.997,-1.035,1.318,-2.847,-2.752,0.191
H13,-0.493,-3.369,1.383,-1.483,1.806,-2.791
H14,0.444,-1.206,-1.594,-1.213,1.679,2.216
H15,-1.817,0.023,0.067,-5.354,0.701,10.294
H16,-1.965,-0.492,-1.472,-2.175,-1.238,-2.385
H17,-1.235,2.139,-0.617,1.329,-1.251,-0.385
H18,-0.680,1.505,-2.200,0.613,-1.004,2.520
H19,1.393,1.105,-1.283,-0.850,-0.662,2.217